Conformers, computed (gas phase, atoms numbered as in the SMILES, hydrogens last, machine-learned potential, ±0.4 kJ/mol):

**O=[N+]([O-])[C@H](c1ccoc1)[C@H]1CS[C@@H]2NCNC[C@H]12**

conformer	shape	relative energy (kJ/mol)
1	O1-N2-C4-C5 63°; N2-C4-C5-C6 -67°; N2-C4-C10-C11 -172°; S12 on C13 axial; C10 on C18 equatorial	0.00
2	O1-N2-C4-C5 77°; N2-C4-C5-C6 -67°; N2-C4-C10-C11 173°; S12 on C13 equatorial; C10 on C18 axial	5.36
3	O1-N2-C4-C5 -117°; N2-C4-C5-C6 -68°; N2-C4-C10-C11 -172°; S12 on C13 axial; C10 on C18 equatorial	6.54
4	O1-N2-C4-C5 41°; N2-C4-C5-C6 -54°; N2-C4-C10-C11 65°; S12 on C13 equatorial; C10 on C18 axial	13.09

**O=[N+]([O-])[C@H](c1ccoc1)[C@@H]1CS[C@H]2NCNC[C@@H]12**

conformer	shape	relative energy (kJ/mol)
1	O1-N2-C4-C5 -114°; N2-C4-C5-C6 129°; N2-C4-C10-C11 -63°; S12 on C13 axial; C10 on C18 equatorial	0.00
2	O1-N2-C4-C5 70°; N2-C4-C5-C6 123°; N2-C4-C10-C11 -62°; S12 on C13 axial; C10 on C18 equatorial	7.26
3	O1-N2-C4-C5 -132°; N2-C4-C5-C6 157°; N2-C4-C10-C11 -158°; S12 on C13 axial; C10 on C18 equatorial	11.48
4	O1-N2-C4-C5 -107°; N2-C4-C5-C6 -42°; N2-C4-C10-C11 -152°; S12 on C13 axial; C10 on C18 equatorial	13.03
5	O1-N2-C4-C5 -132°; N2-C4-C5-C6 157°; N2-C4-C10-C11 -157°; S12 on C13 axial; C10 on C18 equatorial	17.60

**O=[N+]([O-])[C@H](c1nnns1)N(C#CO)C(F)(F)F**

conformer	shape	relative energy (kJ/mol)
1	O1-N2-C4-C5 54°; N2-C4-C5-N6 120°; N2-C4-N10-C11 67°; C4-N10-C14-F15 -163°	0.00
2	O1-N2-C4-C5 41°; N2-C4-C5-N6 125°; N2-C4-N10-C11 75°; C4-N10-C14-F15 47°	4.28
3	O1-N2-C4-C5 -87°; N2-C4-C5-N6 2°; N2-C4-N10-C11 73°; C4-N10-C14-F15 74°	4.31
4	O1-N2-C4-C5 95°; N2-C4-C5-N6 1°; N2-C4-N10-C11 73°; C4-N10-C14-F15 -44°	7.42

**O=[N+]([O-])[C@]1(B(O)O)C[C@H]1C[C@H]1CCCCCO1**

conformer	shape	relative energy (kJ/mol)
1	O1-N2-C4-B5 164°; N2-C4-B5-O6 17°; C4-B5-O6-H18 -2°; C4-B5-O7-H19 4°; C8-C9-C10-C11 -74°; hydrogen bond O6-H···O3 1.87 Å	0.00
2	O1-N2-C4-B5 159°; N2-C4-B5-O6 -166°; C4-B5-O6-H18 6°; C4-B5-O7-H19 1°; C8-C9-C10-C11 162°; hydrogen bond O7-H···O3 1.87 Å	2.41
3	O1-N2-C4-B5 161°; N2-C4-B5-O6 22°; C4-B5-O6-H18 -5°; C4-B5-O7-H19 8°; C8-C9-C10-C11 -94°; hydrogen bond O6-H···O3 1.89 Å	6.25
4	O1-N2-C4-B5 -176°; N2-C4-B5-O6 -94°; C4-B5-O6-H18 6°; C4-B5-O7-H19 -178°; C8-C9-C10-C11 -93°	8.77
5	O1-N2-C4-B5 -169°; N2-C4-B5-O6 -115°; C4-B5-O6-H18 -178°; C4-B5-O7-H19 -175°; C8-C9-C10-C11 155°	14.54

**O=[N+]([O-])[C@]1(B(O)O)C[C@@H]1C[C@H]1CCCCCO1**

conformer	shape	relative energy (kJ/mol)
1	O1-N2-C4-B5 -24°; N2-C4-B5-O6 10°; C4-B5-O6-H18 3°; C4-B5-O7-H19 -178°; C8-C9-C10-C11 -149°; hydrogen bond O6-H···O1 1.90 Å	0.00
2	O1-N2-C4-B5 -23°; N2-C4-B5-O6 -171°; C4-B5-O6-H18 -178°; C4-B5-O7-H19 2°; C8-C9-C10-C11 -168°; hydrogen bond O7-H···O1 1.90 Å	3.48
3	O1-N2-C4-B5 -25°; N2-C4-B5-O6 -172°; C4-B5-O6-H18 -178°; C4-B5-O7-H19 3°; C8-C9-C10-C11 98°; hydrogen bond O7-H···O1 1.90 Å	14.25
4	O1-N2-C4-B5 -32°; N2-C4-B5-O6 -168°; C4-B5-O6-H18 5°; C4-B5-O7-H19 3°; C8-C9-C10-C11 95°; hydrogen bond O7-H···O1 1.91 Å	25.10
5	O1-N2-C4-B5 -54°; N2-C4-B5-O6 -16°; C4-B5-O6-H18 -179°; C4-B5-O7-H19 175°; C8-C9-C10-C11 -157°	31.92

**O=[N+]([O-])[C@]1(B(O)O)C[C@@H]1C[C@@H]1CCCCCO1**

conformer	shape	relative energy (kJ/mol)
1	O1-N2-C4-B5 157°; N2-C4-B5-O6 -172°; C4-B5-O6-H18 -178°; C4-B5-O7-H19 3°; C8-C9-C10-C11 -144°; hydrogen bond O7-H···O3 1.90 Å	0.00
2	O1-N2-C4-B5 154°; N2-C4-B5-O6 -170°; C4-B5-O6-H18 6°; C4-B5-O7-H19 2°; C8-C9-C10-C11 -145°; hydrogen bond O7-H···O3 1.90 Å	19.73
3	O1-N2-C4-B5 -33°; N2-C4-B5-O6 14°; C4-B5-O6-H18 3°; C4-B5-O7-H19 6°; C8-C9-C10-C11 95°; hydrogen bond O6-H···O1 1.91 Å	23.59
4	O1-N2-C4-B5 -56°; N2-C4-B5-O6 170°; C4-B5-O6-H18 177°; C4-B5-O7-H19 -179°; C8-C9-C10-C11 88°	31.08
5	O1-N2-C4-B5 141°; N2-C4-B5-O6 -23°; C4-B5-O6-H18 -178°; C4-B5-O7-H19 174°; C8-C9-C10-C11 -172°	32.02